Calculated geometry (isolated molecules, Å, at the energy minimum):

42
C13H19N5O4Si
C 0.375 -0.103 -1.617
C 1.411 1.659 2.168
C 0.208 -2.702 0.002
Si -0.795 -1.345 -0.835
H 0.720 1.193 2.857
H 1.074 -2.287 0.531
H 3.820 3.352 -0.322
C 0.004 -4.479 1.535
N -3.134 0.864 1.639
H -1.576 -2.411 -2.893
H 3.006 1.837 3.599
H -0.711 -4.945 2.207
C 2.689 2.020 2.581
C -2.600 0.317 0.579
H -2.821 -1.347 -2.249
C 1.870 2.494 -0.064
N -3.158 0.809 -0.591
O -0.649 -3.384 0.918
C -2.057 -2.071 -1.975
H 0.327 -5.205 0.786
C 1.005 1.891 0.860
H 0.591 -3.406 -0.748
O -1.279 0.975 -2.859
O -4.070 1.726 1.100
H 0.805 -0.462 -2.561
C 1.486 2.793 -1.448
H 0.005 1.620 0.553
N -1.619 -0.613 0.545
N -4.039 1.646 -0.254
C 0.521 2.244 -2.203
N -0.318 1.175 -1.821
H -2.537 -2.924 -1.494
H -1.113 -1.757 1.948
H 4.547 2.923 1.993
C 3.146 2.869 0.374
H -2.116 1.076 -2.385
O -1.027 -0.799 1.816
C 3.555 2.630 1.679
H 0.875 -4.142 2.102
H 1.199 0.077 -0.925
H 2.062 3.571 -1.933
H 0.318 2.625 -3.195

Structure: COC[Si@](C)(CN(O)/C=C\c1ccccc1)N(O)c1nnon1

46
C15H26FNO2Si
H -0.948 -4.818 -0.119
H -0.448 4.460 0.188
H -2.285 -3.908 0.602
C 1.610 -2.735 -0.650
H 2.029 -2.329 -1.569
C -1.361 0.002 0.678
H 1.465 -3.286 2.284
H -2.866 2.335 -1.289
H 1.337 -4.644 1.151
H 2.065 3.953 2.716
H 1.299 -0.192 -1.330
Si -0.435 2.205 -0.873
H 1.184 3.540 -2.191
H 0.988 5.176 2.001
H 1.170 -3.703 -0.882
H 0.317 3.905 3.048
C -2.449 -1.629 2.235
H -1.135 3.253 1.277
N -0.427 -3.459 1.437
C -1.969 2.537 -1.874
H -2.739 -0.759 2.820
C -1.390 -1.265 1.237
F -2.336 0.871 1.057
H 2.434 -2.905 0.043
C -0.385 -2.170 0.842
O 1.041 1.672 -3.087
H 2.061 1.210 -4.773
C 0.559 -0.476 -0.592
H 0.563 -4.733 2.735
C -0.410 0.458 -0.218
C 0.801 -4.061 1.909
H -2.080 -2.411 2.893
H -2.003 3.574 -2.210
C -1.339 -4.399 0.819
H 2.279 2.887 -4.217
C 0.583 -1.780 -0.101
C 1.079 4.125 2.293
O 0.941 3.277 1.177
C 1.107 2.477 -1.917
H -1.981 1.895 -2.755
C -0.327 3.430 0.555
H 3.091 1.558 -3.362
H -3.348 -2.001 1.740
H 2.007 2.242 -1.334
H -1.529 -5.224 1.506
C 2.180 1.845 -3.898

Structure: COC[Si](C)(COC)c1cc(C)c(N(C)C)c(C)c1F

28
C8H13N3O3Si
H 0.628 0.858 -3.983
H 2.270 -1.660 1.749
H 2.090 -0.035 -3.502
H -3.504 3.307 1.447
C 1.524 0.076 -0.943
H 1.983 -0.012 2.326
Si 0.475 -0.565 0.470
N 0.506 -3.270 -0.082
C 1.498 -0.923 1.975
H 0.884 -1.318 2.784
C -0.428 -2.124 -0.116
H -1.274 -2.365 0.519
C -1.399 2.824 1.446
O 1.349 -3.332 -0.970
N -0.458 1.907 1.223
H 2.308 -0.649 -1.197
O 0.421 -4.053 0.852
H 2.019 1.014 -0.659
H 1.875 1.657 -2.997
H -4.112 0.987 0.696
C 1.356 0.713 -3.190
H -1.059 3.798 1.775
C -3.081 1.276 0.855
N -2.159 0.338 0.629
C -2.749 2.556 1.269
H -0.739 -1.983 -1.148
C -0.879 0.696 0.818
O 0.655 0.281 -2.045

Structure: COC[Si@](C)(C[N+](=O)[O-])c1ncccn1

27
C10H13BrN2O
C -0.085 0.546 -0.246
H -2.820 0.363 -1.475
H -0.735 -2.773 -1.059
H -2.341 -2.701 -1.793
H 1.118 0.476 2.687
C 3.713 0.600 0.405
C -0.914 -0.447 0.381
H -1.133 -1.483 -2.198
N -0.179 1.331 -2.701
Br -1.022 -1.590 3.079
C 0.813 1.031 0.685
C -0.141 0.980 -1.596
C -0.457 -0.515 1.670
H 3.079 -0.287 0.331
H 4.638 0.342 0.911
H 1.607 2.962 1.128
H -2.416 -1.894 0.544
H 2.028 2.323 -0.469
O 3.094 1.618 1.171
C -1.525 -2.101 -1.390
C -3.162 -0.316 -0.694
C 1.889 2.061 0.584
H -3.984 -0.906 -1.100
N 0.569 0.377 1.851
H -3.542 0.279 0.135
C -2.029 -1.234 -0.236
H 3.936 0.958 -0.603

Structure: COCc1[nH]c(Br)c(C(C)C)c1C#N